Calculated positions (Å), molecules relaxed and distorted. Atoms in the order of the SMILES, hydrogens last

N/C=C/C=C\CCO

185.6 kJ/mol higher:
{"atoms": ["N", "C", "C", "C", "C", "C", "C", "O", "H", "H", "H", "H", "H", "H", "H", "H", "H", "H", "H"],
 "positions": [[-0.147, 1.341, 3.337], [0.046, 0.229, 2.545], [0.162, 0.128, 1.309], [0.413, -1.131, 0.429], [0.736, -1.241, -0.835], [0.917, -0.111, -1.785], [-0.512, 0.161, -2.607], [-1.434, 0.539, -1.709], [-0.358, 2.099, 2.861], [-0.695, 1.314, 4.076], [-0.22, -0.737, 3.059], [0.251, 1.053, 0.705], [0.221, -2.003, 1.114], [0.679, -2.286, -1.269], [1.711, -0.375, -2.532], [1.143, 0.767, -1.336], [-0.74, -0.699, -3.136], [-0.295, 0.941, -3.299], [-1.456, -0.022, -0.969]]}

Relaxed:
{"atoms": ["N", "C", "C", "C", "C", "C", "C", "O", "H", "H", "H", "H", "H", "H", "H", "H", "H", "H", "H"],
 "positions": [[-0.161, 1.305, 3.317], [-0.074, 0.168, 2.531], [0.196, 0.146, 1.214], [0.348, -1.099, 0.49], [0.64, -1.239, -0.816], [0.837, -0.122, -1.795], [-0.445, 0.165, -2.571], [-1.49, 0.6, -1.719], [-0.304, 2.166, 2.816], [-0.759, 1.228, 4.121], [-0.181, -0.762, 3.077], [0.29, 1.083, 0.678], [0.213, -2.002, 1.077], [0.699, -2.246, -1.213], [1.622, -0.388, -2.506], [1.15, 0.791, -1.29], [-0.748, -0.727, -3.128], [-0.284, 0.969, -3.285], [-1.551, -0.036, -1.001]]}

CC(C)C[C@](O)(C#N)C(C)(C)C

Relaxed:
{"atoms": ["C", "C", "C", "C", "C", "O", "C", "N", "C", "C", "C", "C", "H", "H", "H", "H", "H", "H", "H", "H", "H", "H", "H", "H", "H", "H", "H", "H", "H", "H", "H"],
 "positions": [[-1.749, 2.681, 0.999], [-0.487, 1.829, 1.079], [-0.175, 1.493, 2.534], [-0.669, 0.599, 0.186], [0.486, -0.415, 0.137], [0.435, -1.293, 1.254], [1.782, 0.313, 0.165], [2.78, 0.897, 0.202], [0.453, -1.322, -1.128], [1.544, -2.389, -1.005], [0.712, -0.506, -2.394], [-0.909, -2.008, -1.225], [-1.986, 2.941, -0.032], [-2.603, 2.143, 1.414], [-1.63, 3.606, 1.562], [0.347, 2.414, 0.683], [-0.173, 2.399, 3.14], [-0.932, 0.825, 2.953], [0.812, 1.041, 2.651], [-1.547, 0.038, 0.514], [-0.874, 0.952, -0.825], [0.332, -0.765, 2.049], [1.554, -2.994, -1.911], [2.529, -1.935, -0.892], [1.366, -3.039, -0.153], [1.683, -0.013, -2.359], [0.71, -1.177, -3.252], [-0.053, 0.249, -2.568], [-0.89, -2.724, -2.046], [-1.708, -1.295, -1.427], [-1.142, -2.545, -0.307]]}

452.0 kJ/mol higher:
{"atoms": ["C", "C", "C", "C", "C", "O", "C", "N", "C", "C", "C", "C", "H", "H", "H", "H", "H", "H", "H", "H", "H", "H", "H", "H", "H", "H", "H", "H", "H", "H", "H"],
 "positions": [[-1.779, 2.635, 0.983], [-0.366, 1.722, 1.122], [-0.236, 1.604, 2.424], [-0.75, 0.643, 0.181], [0.488, -0.419, 0.09], [0.535, -1.315, 1.31], [1.822, 0.3, 0.132], [2.803, 0.989, 0.243], [0.432, -1.272, -1.16], [1.614, -2.316, -0.945], [0.667, -0.498, -2.367], [-0.871, -2.065, -1.304], [-1.982, 2.875, -0.068], [-2.682, 2.204, 1.458], [-1.485, 3.731, 1.67], [0.406, 2.458, 0.559], [-0.254, 2.412, 3.23], [-0.885, 0.945, 2.856], [0.753, 1.057, 2.74], [-1.605, 0.033, 0.53], [-0.905, 0.945, -0.859], [0.339, -0.751, 1.972], [1.48, -3.03, -1.89], [2.509, -1.902, -0.856], [1.368, -3.067, -0.226], [1.718, -0.031, -2.305], [0.691, -1.177, -3.325], [-0.172, 0.262, -2.547], [-0.955, -2.681, -2.1], [-1.718, -1.214, -1.348], [-1.074, -2.553, -0.35]]}